Calculated proton affinities (isolated molecules, 298.15 K, machine-learned potential, ±0.4 kcal/mol):

C=CCOC=CC#N

ion formed: atom; proton affinity (kcal/mol)
C=CCOC=CC#[NH+]: N; 201.4
C=CC[OH+]C=CC#N: O; 177.8

CCC(=O)C1CS1

CCC(=[OH+])C1CS1: O; 200.8
CCC(=O)C1C[SH+]1: S; 197.4